Bond strengths, computed (gas phase, 298.15 K, from a machine-learned potential, ±0.5 kcal/mol):

CCCCCP(C)(C)=O

bond: radicals formed; bond dissociation enthalpy (kcal/mol)
C-H: [CH2]P(C)(=O)CCCCC + hydrogen atom ([H]); 103.7
C-H: [CH2]CCCCP(C)(C)=O + hydrogen atom ([H]); 101.5
C-H: CC[CH]CCP(C)(C)=O + hydrogen atom ([H]); 99.1
C-H: C[CH]CCCP(C)(C)=O + hydrogen atom ([H]); 98.7
C-H: CCCC[CH]P(C)(C)=O + hydrogen atom ([H]); 98.4
C-H: CCC[CH]CP(C)(C)=O + hydrogen atom ([H]); 97.5
C-C: methyl radical ([CH3]) + [CH2]CCCP(C)(C)=O; 89.6
C-C: [CH2]CCC + [CH2]P(C)(C)=O; 89.3
C-C: ethyl radical ([CH2]C) + [CH2]CCP(C)(C)=O; 88.7
C-C: [CH2]CC + [CH2]CP(C)(C)=O; 88.2
C-P: CCCCC[P](C)=O + methyl radical ([CH3]); 86.5
C-P: [CH2]CCCC + C[P](C)=O; 85.0

CP(C)COCCN

N-H: CP(C)COCC[NH] + hydrogen atom ([H]); 100.7
C-H: [CH2]P(C)COCCN + hydrogen atom ([H]); 98.4
C-H: CP(C)CO[CH]CN + hydrogen atom ([H]); 95.7
C-H: CP(C)COC[CH]N + hydrogen atom ([H]); 92.0
C-H: CP(C)[CH]OCCN + hydrogen atom ([H]); 91.9
C-N: [CH2]COCP(C)C + amino radical ([NH2]); 87.1
C-C: [CH2]OCP(C)C + [CH2]N; 80.6
C-O: CP(C)C[O] + [CH2]CN; 79.5
C-O: [CH2]P(C)C + NCC[O]; 79.4
C-P: methyl radical ([CH3]) + C[P]COCCN; 75.8
C-P: C[P]C + [CH2]OCCN; 68.6